# Computed electron affinities of radicals (isolated molecules, 298.15 K, machine-learned potential, ±0.6 kcal/mol)

radical: anion, electron affinity (kcal/mol)
O=S(=O)([CH]CO)NCc1ccccc1: O=S(=O)([CH-]CO)NCc1ccccc1, 57.7
O=S(=O)(CCO)[N]Cc1ccccc1: O=S(=O)(CCO)[N-]Cc1ccccc1, 78.0